## Conformers (calculated, isolated molecules, atoms numbered as in the SMILES, hydrogens last, from a machine-learned potential, ±0.4 kJ/mol)

### OCCc1ncco1

{"conformer": "1", "shape": "H9-O1-C2-C3 -63°; O1-C2-C3-C4 63°; C2-C3-C4-N5 -14°; hydrogen bond O1-H···N5 2.13 Å", "delta_e_kj_per_mol": 0.0}
{"conformer": "2", "shape": "H9-O1-C2-C3 55°; O1-C2-C3-C4 -71°; C2-C3-C4-N5 -117°", "delta_e_kj_per_mol": 11.7}

### C[C@H](O)C(=O)OCC(=O)O

{"conformer": "1", "shape": "C1-C2-O3-H15 -105°; C1-C2-C4-O5 109°; C2-C4-O6-C7 173°; C4-O6-C7-C8 -74°; O6-C7-C8-O9 -3°; hydrogen bond O3-H···O5 2.10 Å", "delta_e_kj_per_mol": 0.0}
{"conformer": "2", "shape": "C1-C2-O3-H15 -131°; C1-C2-C4-O5 124°; C2-C4-O6-C7 -174°; C4-O6-C7-C8 73°; O6-C7-C8-O9 4°; hydrogen bond O3-H···O5 2.08 Å", "delta_e_kj_per_mol": 1.3}
{"conformer": "3", "shape": "C1-C2-O3-H15 -110°; C1-C2-C4-O5 111°; C2-C4-O6-C7 176°; C4-O6-C7-C8 -71°; O6-C7-C8-O9 171°; hydrogen bond O3-H···O5 2.09 Å", "delta_e_kj_per_mol": 4.5}
{"conformer": "4", "shape": "C1-C2-O3-H15 -71°; C1-C2-C4-O5 -79°; C2-C4-O6-C7 -170°; C4-O6-C7-C8 75°; O6-C7-C8-O9 4°", "delta_e_kj_per_mol": 8.3}
{"conformer": "5", "shape": "C1-C2-O3-H15 -124°; C1-C2-C4-O5 121°; C2-C4-O6-C7 -180°; C4-O6-C7-C8 -176°; O6-C7-C8-O9 2°; hydrogen bond O3-H···O5 2.07 Å", "delta_e_kj_per_mol": 8.6}

### CS[C@H]1CC[C@H](N)C[C@H]1O

{"conformer": "1", "shape": "C1-S2-C3-C4 167°; C5-C6-N7-H20 177°; C8-C9-O10-H25 168°; S2 on C3 equatorial; N7 on C6 equatorial; O10 on C9 axial", "delta_e_kj_per_mol": 0.0}
{"conformer": "2", "shape": "C1-S2-C3-C4 92°; C5-C6-N7-H20 -180°; C8-C9-O10-H25 77°; S2 on C3 axial; N7 on C6 axial; O10 on C9 equatorial", "delta_e_kj_per_mol": 5.3}
{"conformer": "3", "shape": "C1-S2-C3-C4 48°; C5-C6-N7-H20 -66°; C8-C9-O10-H25 169°; S2 on C3 equatorial; N7 on C6 equatorial; O10 on C9 axial", "delta_e_kj_per_mol": 7.6}
{"conformer": "4", "shape": "C1-S2-C3-C4 49°; C5-C6-N7-H20 -58°; C8-C9-O10-H25 169°; S2 on C3 equatorial; N7 on C6 equatorial; O10 on C9 axial", "delta_e_kj_per_mol": 8.3}

### CS[C@H]1CC[C@@H](N)C[C@H]1O

{"conformer": "1", "shape": "C1-S2-C3-C4 96°; C5-C6-N7-H20 -63°; C8-C9-O10-H25 77°; S2 on C3 axial; N7 on C6 equatorial; O10 on C9 equatorial", "delta_e_kj_per_mol": 0.0}
{"conformer": "2", "shape": "C1-S2-C3-C4 152°; C5-C6-N7-H20 61°; C8-C9-O10-H25 -50°; S2 on C3 axial; N7 on C6 equatorial; O10 on C9 equatorial", "delta_e_kj_per_mol": 6.1}
{"conformer": "3", "shape": "C1-S2-C3-C4 152°; C5-C6-N7-H20 -61°; C8-C9-O10-H25 -49°; S2 on C3 axial; N7 on C6 equatorial; O10 on C9 equatorial", "delta_e_kj_per_mol": 8.3}
{"conformer": "4", "shape": "C1-S2-C3-C4 76°; C5-C6-N7-H20 59°; C8-C9-O10-H25 -52°; S2 on C3 axial; N7 on C6 equatorial; O10 on C9 equatorial", "delta_e_kj_per_mol": 14.1}
{"conformer": "5", "shape": "C1-S2-C3-C4 -37°; C5-C6-N7-H20 -179°; C8-C9-O10-H25 79°; S2 on C3 axial; N7 on C6 equatorial; O10 on C9 equatorial", "delta_e_kj_per_mol": 14.2}

### C[C@H](CN)CN(C)C

{"conformer": "1", "shape": "C1-C2-C3-N4 -72°; C2-C3-N4-H15 164°; C1-C2-C5-N6 170°; C2-C5-N6-C7 -172°", "delta_e_kj_per_mol": 0.0}
{"conformer": "2", "shape": "C1-C2-C3-N4 62°; C2-C3-N4-H15 169°; C1-C2-C5-N6 177°; C2-C5-N6-C7 -172°", "delta_e_kj_per_mol": 3.4}
{"conformer": "3", "shape": "C1-C2-C3-N4 -58°; C2-C3-N4-H15 79°; C1-C2-C5-N6 -174°; C2-C5-N6-C7 -164°", "delta_e_kj_per_mol": 4.3}
{"conformer": "4", "shape": "C1-C2-C3-N4 64°; C2-C3-N4-H15 -70°; C1-C2-C5-N6 -55°; C2-C5-N6-C7 172°", "delta_e_kj_per_mol": 5.2}
{"conformer": "5", "shape": "C1-C2-C3-N4 62°; C2-C3-N4-H15 56°; C1-C2-C5-N6 -56°; C2-C5-N6-C7 -68°", "delta_e_kj_per_mol": 5.3}

### CS(=O)(=O)COC(=O)/C=C/CCl

{"conformer": "1", "shape": "C1-S2-C5-O6 71°; S2-C5-O6-C7 -96°; C5-O6-C7-O8 1°; O6-C7-C9-C10 -180°; C9-C10-C11-Cl12 -119°", "delta_e_kj_per_mol": 0.0}
{"conformer": "2", "shape": "C1-S2-C5-O6 86°; S2-C5-O6-C7 -88°; C5-O6-C7-O8 1°; O6-C7-C9-C10 -180°; C9-C10-C11-Cl12 1°", "delta_e_kj_per_mol": 0.0}
{"conformer": "3", "shape": "C1-S2-C5-O6 72°; S2-C5-O6-C7 -95°; C5-O6-C7-O8 2°; O6-C7-C9-C10 -180°; C9-C10-C11-Cl12 121°", "delta_e_kj_per_mol": 0.1}
{"conformer": "4", "shape": "C1-S2-C5-O6 102°; S2-C5-O6-C7 -79°; C5-O6-C7-O8 -3°; O6-C7-C9-C10 -4°; C9-C10-C11-Cl12 -119°", "delta_e_kj_per_mol": 1.9}
{"conformer": "5", "shape": "C1-S2-C5-O6 -63°; S2-C5-O6-C7 -103°; C5-O6-C7-O8 -6°; O6-C7-C9-C10 179°; C9-C10-C11-Cl12 120°", "delta_e_kj_per_mol": 2.6}